Enthalpies of homolysis (computed, isolated molecules, 298.15 K, machine-learned potential, ±0.5 kcal/mol)

NCC(=O)C=CCBr

bond	radicals formed	enthalpy of homolysis (kcal/mol)
C-N	amino radical ([NH2]) + [CH2]C(=O)C=CCBr	80.1
C-C	[CH2]N + O=[C]C=CCBr	77.1
C-C	NC[C]=O + [CH]=CCBr	95.8
C-C	[CH]=CC(=O)CN + [CH2]Br	100.0
C-Br	[CH2]C=CC(=O)CN + bromine atom ([Br])	52.4
N-H	[NH]CC(=O)C=CCBr + hydrogen atom ([H])	100.4
C-H	N[CH]C(=O)C=CCBr + hydrogen atom ([H])	74.0
C-H	NCC(=O)[C]=CCBr + hydrogen atom ([H])	109.6
C-H	NCC(=O)C=[C]CBr + hydrogen atom ([H])	106.3
C-H	NCC(=O)C=C[CH]Br + hydrogen atom ([H])	82.0

NCC(=O)C=CCC=O

bond	radicals formed	enthalpy of homolysis (kcal/mol)
C-N	amino radical ([NH2]) + [CH2]C(=O)C=CCC=O	80.8
C-C	[CH2]N + O=[C]C=CCC=O	77.2
C-C	NC[C]=O + [CH]=CCC=O	96.0
C-C	[CH]=CC(=O)CN + [CH2]C=O	93.3
C-C	[CH2]C=CC(=O)CN + formyl radical ([CH]=O)	65.3
N-H	[NH]CC(=O)C=CCC=O + hydrogen atom ([H])	100.3
C-H	N[CH]C(=O)C=CCC=O + hydrogen atom ([H])	76.2
C-H	NCC(=O)[C]=CCC=O + hydrogen atom ([H])	110.4
C-H	NCC(=O)C=[C]CC=O + hydrogen atom ([H])	108.0
C-H	NCC(=O)C=C[CH]C=O + hydrogen atom ([H])	80.0
C-H	NCC(=O)C=CC[C]=O + hydrogen atom ([H])	89.6

NCC(=O)C=CCCO

bond	radicals formed	enthalpy of homolysis (kcal/mol)
C-N	amino radical ([NH2]) + [CH2]C(=O)C=CCCO	80.3
C-C	[CH2]N + O=[C]C=CCCO	77.0
C-C	NC[C]=O + [CH]=CCCO	96.2
C-C	[CH]=CC(=O)CN + [CH2]CO	102.0
C-C	[CH2]C=CC(=O)CN + [CH2]O	69.9
C-O	[CH2]CC=CC(=O)CN + hydroxyl radical ([OH])	95.2
N-H	[NH]CC(=O)C=CCCO + hydrogen atom ([H])	100.6
C-H	N[CH]C(=O)C=CCCO + hydrogen atom ([H])	76.0
C-H	NCC(=O)[C]=CCCO + hydrogen atom ([H])	108.9
C-H	NCC(=O)C=[C]CCO + hydrogen atom ([H])	106.5
C-H	NCC(=O)C=C[CH]CO + hydrogen atom ([H])	85.4
C-H	NCC(=O)C=CC[CH]O + hydrogen atom ([H])	92.5
O-H	NCC(=O)C=CCC[O] + hydrogen atom ([H])	106.1

NCC(=O)C=CCS

bond	radicals formed	enthalpy of homolysis (kcal/mol)
C-N	amino radical ([NH2]) + [CH2]C(=O)C=CCS	80.8
C-C	[CH2]N + O=[C]C=CCS	76.8
C-C	NC[C]=O + [CH]=CCS	96.1
C-C	[CH]=CC(=O)CN + [CH2]S	94.8
C-S	[CH2]C=CC(=O)CN + sulfanyl radical ([SH])	57.2
N-H	[NH]CC(=O)C=CCS + hydrogen atom ([H])	100.2
C-H	N[CH]C(=O)C=CCS + hydrogen atom ([H])	75.4
C-H	NCC(=O)[C]=CCS + hydrogen atom ([H])	109.8
C-H	NCC(=O)C=[C]CS + hydrogen atom ([H])	107.8
C-H	NCC(=O)C=C[CH]S + hydrogen atom ([H])	78.9
S-H	NCC(=O)C=CC[S] + hydrogen atom ([H])	87.8

NCC=CC(=O)CCN

bond	radicals formed	enthalpy of homolysis (kcal/mol)
C-N	amino radical ([NH2]) + [CH2]C=CC(=O)CCN	68.8
C-C	[CH2]N + [CH]=CC(=O)CCN	94.0
C-C	[CH]=CCN + NCC[C]=O	97.3
C-C	NCC=C[C]=O + [CH2]CN	85.0
C-C	[CH2]C(=O)C=CCN + [CH2]N	77.9
C-N	[CH2]CC(=O)C=CCN + amino radical ([NH2])	86.7
N-H	[NH]CC=CC(=O)CCN + hydrogen atom ([H])	101.6
C-H	N[CH]C=CC(=O)CCN + hydrogen atom ([H])	72.5
C-H	NC[C]=CC(=O)CCN + hydrogen atom ([H])	107.3
C-H	NCC=[C]C(=O)CCN + hydrogen atom ([H])	109.6
C-H	NC[CH]C(=O)C=CCN + hydrogen atom ([H])	93.9
C-H	N[CH]CC(=O)C=CCN + hydrogen atom ([H])	92.0
N-H	[NH]CCC(=O)C=CCN + hydrogen atom ([H])	101.2

NCC=CC(=O)CF

bond	radicals formed	enthalpy of homolysis (kcal/mol)
C-N	amino radical ([NH2]) + [CH2]C=CC(=O)CF	67.5
C-C	[CH2]N + [CH]=CC(=O)CF	95.6
C-C	[CH]=CCN + O=[C]CF	98.1
C-C	NCC=C[C]=O + [CH2]F	82.3
C-F	[CH2]C(=O)C=CCN + fluorine atom ([F])	103.8
N-H	[NH]CC=CC(=O)CF + hydrogen atom ([H])	100.4
C-H	N[CH]C=CC(=O)CF + hydrogen atom ([H])	70.8
C-H	NC[C]=CC(=O)CF + hydrogen atom ([H])	107.9
C-H	NCC=[C]C(=O)CF + hydrogen atom ([H])	109.0
C-H	NCC=CC(=O)[CH]F + hydrogen atom ([H])	90.3